Geometry and vibrations (calculated, isolated molecules, Å, at the energy minimum):

**C[C@@H]1C[C@H](O)C[C@H](Cl)C1, C7H13ClO**

Vibrational wavenumbers, cm⁻¹: 133, 148, 160, 202, 240, 254, 280, 341, 402, 418, 431, 457, 495, 509, 789, 872, 875, 883, 933, 942, 991, 1003, 1070, 1088, 1098, 1125, 1147, 1169, 1184, 1240, 1256, 1282, 1296, 1303, 1317, 1345, 1382, 1384, 1397, 1404, 1416, 1444, 1488, 1489, 1505, 1507, 1509, 2980, 3003, 3028, 3030, 3034, 3041, 3072, 3088, 3091, 3100, 3107, 3113, 3838
Zero-point energy: 5.277 eV
Entropy at 298.15 K (vibrations below 60 cm^-1 counted as 60): 394.0 J/(mol K)
Rotational constants (GHz): 1.626, 1.020, 0.658

22
C[C@@H]1C[C@H](O)C[C@H](Cl)C1 C7H13ClO
H 0.1145 2.7237 0.7438
H 1.4892 -1.3178 1.0349
C 0.1577 -0.9638 -0.6365
C -1.0102 -0.0426 -0.9892
H 0.6038 -3.0830 -0.5863
C -0.1662 1.6750 0.6298
Cl -2.0151 2.4762 -1.1882
H 1.8539 1.0049 0.3302
H 1.6315 1.8382 2.4873
C -0.2341 -2.4234 -0.8109
H -0.1663 -0.9354 1.4932
H -0.5625 -2.6253 -1.8302
H -1.0528 -2.6791 -0.1365
O 1.3875 0.9218 2.3424
H 0.1542 1.6904 -1.5001
C 0.6328 -0.6891 0.7873
C -0.6251 1.4105 -0.7916
H 0.9835 -0.7428 -1.3227
H -1.8616 -0.2706 -0.3413
H -0.9880 1.4716 1.3196
C 1.0048 0.7658 0.9836
H -1.3312 -0.2052 -2.0185

**C[C@@H]1C[C@H](O[C@H](C)N)C[C@@H]2OCCCC[C@H]2C1, C14H27NO2**

Vibrational wavenumbers, cm⁻¹: 39, 48, 51, 79, 104, 120, 134, 185, 204, 230, 242, 246, 279, 293, 310, 313, 316, 350, 379, 400, 418, 428, 451, 470, 482, 513, 531, 580, 588, 640, 788, 802, 824, 836, 864, 883, 884, 907, 925, 935, 961, 968, 986, 990, 1003, 1021, 1032, 1048, 1061, 1081, 1093, 1102, 1110, 1124, 1125, 1150, 1165, 1176, 1193, 1196, 1215, 1226, 1249, 1262, 1278, 1287, 1296, 1306, 1314, 1321, 1322, 1354, 1365, 1369, 1373, 1376, 1386, 1393, 1398, 1398, 1402, 1406, 1413, 1414, 1418, 1428, 1445, 1484, 1486, 1490, 1494, 1495, 1498, 1502, 1504, 1506, 1510, 1514, 1673, 2966, 2986, 2993, 2995, 3003, 3017, 3022, 3023, 3026, 3029, 3031, 3036, 3038, 3045, 3049, 3057, 3070, 3083, 3084, 3088, 3096, 3100, 3109, 3124, 3137, 3503, 3589
Zero-point energy: 11.005 eV
Entropy at 298.15 K (vibrations below 60 cm^-1 counted as 60): 555.4 J/(mol K)
Rotational constants (GHz): 0.650, 0.283, 0.216

44
C[C@@H]1C[C@H](O[C@H](C)N)C[C@@H]2OCCCC[C@H]2C1 C14H27NO2
H 3.2231 0.9305 -0.1387
H -2.5058 -0.5791 -2.2525
C 1.4636 0.1261 0.7783
C 3.8206 -1.0252 0.4558
C -0.6531 -0.9741 -0.2449
H -4.1304 1.0763 -3.1268
H 1.1374 -0.3659 -1.2853
C 0.9050 1.5551 0.6848
C -3.8430 1.1006 -2.0779
H 2.0193 -2.4449 -2.1042
H -5.1928 -0.9560 -1.2264
H -4.7085 1.3839 -1.4786
C 2.3989 -2.4559 -1.0759
H -3.0729 1.8574 -1.9409
C -0.3708 1.8732 1.4677
O 1.3731 -2.0987 -0.1741
H 0.6298 2.8893 3.1058
H 1.2083 -0.3236 1.7439
H -0.7426 2.8243 1.0738
H 3.6055 -0.7529 -1.6578
H 3.5743 -1.7863 1.1987
H -2.4430 1.3058 1.5273
H -1.3476 0.9986 -0.8453
H 3.3321 0.7334 1.5924
C -1.5747 0.2321 -0.0933
H 0.3665 1.1646 3.3756
H 4.8692 -0.7612 0.6041
H 2.6367 -3.4873 -0.8192
C 0.8601 -0.7751 -0.3030
H 4.5110 -2.1894 -1.2403
H -4.0826 -2.1266 -1.4342
H -0.9273 -1.5248 -1.1469
N -4.3943 -1.2306 -1.7848
C -1.4844 0.8399 1.2969
C -3.3503 -0.2617 -1.6333
H -0.8571 -1.6406 0.5961
O -2.9204 -0.2075 -0.2699
C -0.0710 2.0693 2.9492
H -0.9821 2.2886 3.5063
H 1.6749 2.2514 1.0276
H -1.3522 0.0283 2.0185
C 3.6476 -1.5867 -0.9528
H 0.7574 1.7879 -0.3751
C 2.9925 0.2378 0.6794

**C[C@@H]1C[C@@H](OC(F)(F)F)C[C@@H]2C[C@@H](NC(=O)n3cncn3)CC[C@@H]21, C15H21F3N4O2**

Vibrational wavenumbers, cm⁻¹: 14, 19, 25, 41, 54, 70, 86, 94, 120, 128, 169, 182, 199, 213, 241, 251, 260, 264, 290, 343, 361, 390, 398, 427, 444, 461, 486, 492, 497, 525, 532, 557, 615, 634, 639, 650, 677, 684, 718, 761, 768, 834, 850, 866, 871, 884, 895, 901, 918, 930, 945, 965, 968, 989, 1009, 1021, 1027, 1050, 1061, 1075, 1098, 1112, 1120, 1142, 1145, 1153, 1170, 1175, 1180, 1209, 1220, 1231, 1232, 1245, 1257, 1269, 1282, 1288, 1310, 1317, 1325, 1330, 1334, 1337, 1350, 1353, 1366, 1371, 1381, 1393, 1398, 1402, 1408, 1415, 1418, 1422, 1439, 1442, 1488, 1495, 1502, 1504, 1507, 1511, 1512, 1551, 1567, 1800, 3002, 3008, 3010, 3021, 3033, 3035, 3046, 3049, 3050, 3052, 3071, 3080, 3089, 3094, 3096, 3107, 3109, 3112, 3274, 3290, 3600
Zero-point energy: 10.076 eV
Entropy at 298.15 K (vibrations below 60 cm^-1 counted as 60): 640.9 J/(mol K)
Rotational constants (GHz): 0.373, 0.112, 0.095

45
C[C@@H]1C[C@@H](OC(F)(F)F)C[C@@H]2C[C@@H](NC(=O)n3cncn3)CC[C@@H]21 C15H21F3N4O2
H 0.5810 -1.9715 0.3638
C -1.6118 -0.2637 0.7284
H -1.6747 1.8908 0.5437
C 0.2954 1.2118 0.0716
N 3.3566 5.8355 1.9622
H -0.7643 1.3130 1.9397
F 2.5994 -5.0278 -0.1361
C 3.0827 4.5869 2.2648
H 0.7997 3.2587 -0.3845
N 0.9564 2.4930 0.2521
H -3.8463 -3.4959 -0.4945
H -2.3398 -2.2615 -2.0036
H 2.6398 6.9586 0.2749
C -0.9849 1.1153 0.8908
C 2.6492 6.0265 0.8114
H 0.2266 -2.0888 -2.6272
H -2.6848 -0.0121 -1.0893
H -4.3880 -1.8284 -0.6905
H 3.4378 4.0215 3.1071
C -1.1468 -3.0418 -0.4025
H 0.8822 1.1289 -2.0015
N 2.2533 4.0546 1.3417
C 1.7267 2.7275 1.3210
C 0.2596 -2.4627 -0.5532
H -1.0868 -0.2870 -2.6840
C -1.8538 -0.6353 -0.7404
H 1.3855 -1.1095 -1.7566
C -2.2496 -2.1039 -0.9235
C -3.5896 -2.4557 -0.2937
O 1.2074 -3.5307 -0.8238
H -3.5612 -2.3286 0.7886
H 0.9970 0.4474 0.4164
H -0.9661 -0.9962 1.2160
F 1.0293 -4.4172 1.2127
C 0.3686 -1.5018 -1.7181
C 1.8563 -4.0020 0.2408
H -0.7168 1.8040 -1.7036
H -1.3288 -3.2871 0.6447
C -0.0217 1.0132 -1.4001
F 2.6617 -3.0892 0.8020
H -2.5607 -0.2983 1.2647
N 1.9652 4.9827 0.3924
C -0.6625 -0.3468 -1.6796
H -1.1822 -3.9813 -0.9551
O 2.0037 1.9551 2.2101